## Electron affinities of radicals (calculated, isolated molecules, 298.15 K, machine-learned potential, ±0.6 kcal/mol)

| radical | anion | electron affinity (kcal/mol) |
| --- | --- | --- |
| [NH]S(=O)(=O)c1ccc(NCBr)c(C=NO)c1 | [NH-]S(=O)(=O)c1ccc(NCBr)c(C=NO)c1 | 81.0 |